Distorted molecules, calculated positions (bohr), relaxed positions (bohr), forces (hartree/bohr, ±0.00018) and work on the way back, half of force times distance (hartree). Atoms in the order of the SMILES, hydrogens last

## CC#CCCC#N

| atom | x (bohr) | y (bohr) | z (bohr) | x0 (bohr) | y0 (bohr) | z0 (bohr) | Fx (hartree/bohr) | Fy (hartree/bohr) | Fz (hartree/bohr) | work (hartree) |
| --- | --- | --- | --- | --- | --- | --- | --- | --- | --- | --- |
| C1 | -4.623 | 3.401 | 1.145 | -4.623 | 3.401 | 1.145 | 0.0001 | 0.0003 | -0.0003 | 0.0000 |
| C2 | -2.438 | 2.012 | 0.191 | -2.438 | 2.012 | 0.191 | -0.0008 | 0.0004 | 0.0005 | 0.0000 |
| C3 | -0.635 | 0.880 | -0.622 | -0.635 | 0.880 | -0.622 | 0.0006 | -0.0005 | -0.0002 | 0.0000 |
| C4 | 1.551 | -0.532 | -1.542 | 1.551 | -0.532 | -1.542 | -0.0007 | 0.0016 | -0.0012 | 0.0000 |
| C5 | 2.494 | -2.405 | 0.461 | 2.494 | -2.405 | 0.461 | 0.0001 | -0.0002 | -0.0006 | 0.0000 |
| C6 | 4.687 | -3.823 | -0.445 | 4.687 | -3.823 | -0.445 | 0.1918 | -0.1213 | -0.0837 | 0.0000 |
| N7 | 6.764 | -5.131 | -1.363 | 6.419 | -4.912 | -1.211 | -0.1918 | 0.1209 | 0.0844 | 0.0527 |
| H8 | -4.445 | 3.743 | 3.164 | -4.445 | 3.743 | 3.164 | 0.0002 | 0.0000 | 0.0002 | 0.0000 |
| H9 | -6.356 | 2.344 | 0.823 | -6.356 | 2.344 | 0.823 | -0.0002 | -0.0002 | -0.0001 | 0.0000 |
| H10 | -4.794 | 5.219 | 0.199 | -4.794 | 5.219 | 0.199 | 0.0001 | -0.0002 | 0.0001 | 0.0000 |
| H11 | 1.057 | -1.557 | -3.258 | 1.057 | -1.557 | -3.258 | 0.0001 | -0.0003 | -0.0001 | 0.0000 |
| H12 | 3.073 | 0.766 | -2.033 | 3.073 | 0.766 | -2.033 | 0.0000 | -0.0002 | 0.0001 | 0.0000 |
| H13 | 3.014 | -1.399 | 2.178 | 3.014 | -1.399 | 2.178 | 0.0007 | 0.0003 | 0.0008 | 0.0000 |
| H14 | 0.999 | -3.734 | 0.948 | 0.999 | -3.734 | 0.948 | -0.0003 | -0.0007 | 0.0001 | 0.0000 |

Sum of the work: 0.0527 hartree. Energy above the relaxed shape: 0.0688 hartree

## C[Si](C)(C)C/C=C\c1ccc(C(F)(F)F)cc1

| atom | x (bohr) | y (bohr) | z (bohr) | x0 (bohr) | y0 (bohr) | z0 (bohr) | Fx (hartree/bohr) | Fy (hartree/bohr) | Fz (hartree/bohr) | work (hartree) |
| --- | --- | --- | --- | --- | --- | --- | --- | --- | --- | --- |
| C1 | 3.021 | -1.460 | 2.023 | 3.090 | -1.354 | 1.975 | 0.0256 | -0.0124 | -0.0434 | 0.0013 |
| Si2 | 4.707 | 1.114 | 0.167 | 4.600 | 1.281 | 0.186 | -0.0347 | 0.0337 | 0.0144 | 0.0048 |
| C3 | 7.556 | 0.200 | -1.486 | 7.422 | 0.099 | -1.576 | -0.0349 | -0.0134 | -0.0895 | 0.0070 |
| C4 | 5.413 | 3.947 | 2.226 | 5.538 | 3.877 | 2.387 | 0.0284 | -0.0503 | 0.0595 | 0.0083 |
| C5 | 2.263 | 2.520 | -2.093 | 2.213 | 2.590 | -2.129 | -0.0214 | 0.0367 | 0.0210 | 0.0014 |
| C6 | 1.502 | 0.618 | -3.949 | 1.509 | 0.674 | -4.075 | 0.0255 | -0.0106 | -0.0674 | 0.0040 |
| C7 | -0.477 | -0.969 | -4.124 | -0.463 | -0.918 | -4.059 | 0.0089 | 0.0124 | -0.0012 | 0.0003 |
| C8 | -2.496 | -1.005 | -2.272 | -2.490 | -1.036 | -2.150 | -0.0157 | -0.0810 | 0.0234 | 0.0026 |
| C9 | -3.867 | 0.982 | -1.322 | -3.800 | 1.110 | -1.340 | 0.0116 | 0.0724 | -0.0247 | 0.0052 |
| C10 | -5.689 | 0.774 | 0.536 | -5.689 | 0.931 | 0.473 | -0.0084 | 0.0612 | -0.0156 | 0.0053 |
| C11 | -6.306 | -1.656 | 1.364 | -6.308 | -1.410 | 1.490 | -0.0767 | 0.1386 | 0.0658 | 0.0213 |
| C12 | -8.209 | -1.675 | 3.470 | -8.273 | -1.604 | 3.518 | -0.0167 | 0.0555 | -0.0117 | 0.0022 |
| F13 | -9.588 | -3.624 | 3.474 | -9.532 | -3.794 | 3.409 | -0.0368 | -0.0564 | -0.0042 | 0.0039 |
| F14 | -7.136 | -1.561 | 5.713 | -7.246 | -1.472 | 5.834 | 0.0073 | 0.0144 | 0.0128 | 0.0010 |
| F15 | -10.021 | 0.398 | 3.284 | -9.979 | 0.254 | 3.373 | 0.0428 | -0.0325 | 0.0052 | 0.0035 |
| C16 | -5.138 | -3.622 | 0.690 | -5.058 | -3.574 | 0.676 | 0.0989 | -0.1084 | -0.0867 | 0.0020 |
| C17 | -3.160 | -3.450 | -1.252 | -3.177 | -3.378 | -1.137 | -0.0201 | 0.0234 | 0.0182 | 0.0021 |
| H18 | 2.464 | -2.977 | 0.554 | 2.558 | -2.891 | 0.707 | 0.0073 | 0.0202 | 0.0291 | 0.0034 |
| H19 | 1.393 | -0.654 | 2.891 | 1.381 | -0.721 | 2.938 | -0.0127 | 0.0019 | 0.0084 | 0.0002 |
| H20 | 4.404 | -2.156 | 3.390 | 4.373 | -2.118 | 3.396 | -0.0082 | -0.0064 | 0.0011 | 0.0000 |
| H21 | 8.313 | 1.649 | -2.828 | 8.273 | 1.592 | -2.714 | 0.0002 | -0.0060 | 0.0229 | 0.0015 |
| H22 | 8.804 | -0.634 | -0.283 | 8.861 | -0.597 | -0.275 | 0.0452 | -0.0165 | 0.0307 | 0.0011 |
| H23 | 7.046 | -1.368 | -2.964 | 6.913 | -1.453 | -2.834 | 0.0051 | 0.0213 | 0.0282 | 0.0006 |
| H24 | 6.836 | 3.298 | 3.861 | 6.900 | 3.207 | 3.782 | -0.0261 | 0.0087 | -0.0327 | 0.0001 |
| H25 | 6.422 | 5.435 | 1.399 | 6.401 | 5.447 | 1.368 | 0.0077 | 0.0240 | -0.0184 | 0.0003 |
| H26 | 3.831 | 4.584 | 3.358 | 3.902 | 4.609 | 3.406 | -0.0073 | 0.0055 | -0.0051 | -0.0003 |
| H27 | 0.557 | 3.314 | -0.945 | 0.593 | 3.222 | -1.028 | 0.0295 | -0.0205 | -0.0137 | 0.0020 |
| H28 | 3.032 | 4.338 | -2.942 | 3.034 | 4.255 | -3.033 | -0.0035 | -0.0260 | 0.0030 | 0.0009 |
| H29 | 2.887 | 0.371 | -5.665 | 2.852 | 0.441 | -5.606 | -0.0215 | 0.0053 | 0.0364 | 0.0016 |
| H30 | -0.504 | -2.395 | -5.628 | -0.557 | -2.336 | -5.534 | -0.0004 | 0.0076 | 0.0076 | 0.0006 |
| H31 | -3.395 | 2.948 | -2.273 | -3.369 | 2.923 | -2.169 | -0.0142 | -0.0398 | 0.0260 | 0.0017 |
| H32 | -6.677 | 2.765 | 1.090 | -6.698 | 2.602 | 1.072 | 0.0203 | -0.0627 | -0.0072 | 0.0050 |
| H33 | -5.630 | -5.472 | 1.326 | -5.562 | -5.396 | 1.446 | -0.0021 | -0.0079 | 0.0064 | 0.0000 |
| H34 | -2.205 | -5.176 | -1.862 | -2.209 | -5.064 | -1.773 | -0.0030 | 0.0077 | 0.0013 | 0.0005 |

Sum of the work: 0.0956 hartree. Energy above the relaxed shape: 0.0981 hartree

## C=C(C)/C=C\OCCC(C)=O

| atom | x (bohr) | y (bohr) | z (bohr) | x0 (bohr) | y0 (bohr) | z0 (bohr) | Fx (hartree/bohr) | Fy (hartree/bohr) | Fz (hartree/bohr) | work (hartree) |
| --- | --- | --- | --- | --- | --- | --- | --- | --- | --- | --- |
| C1 | 1.258 | 3.189 | -6.861 | 1.152 | 3.098 | -6.659 | -0.0919 | -0.0260 | 0.1658 | 0.0228 |
| C2 | 0.706 | 2.395 | -4.241 | 0.623 | 2.256 | -4.326 | -0.0159 | 0.0048 | -0.0926 | 0.0043 |
| C3 | 2.176 | 0.400 | -2.950 | 2.371 | 0.454 | -2.998 | 0.1027 | 0.0282 | -0.0602 | 0.0122 |
| C4 | -1.462 | 3.242 | -3.114 | -1.704 | 3.093 | -3.099 | -0.1300 | -0.0011 | 0.0987 | 0.0166 |
| C5 | -2.574 | 2.292 | -0.447 | -2.540 | 2.590 | -0.761 | -0.0092 | 0.0914 | -0.1449 | 0.0362 |
| O6 | -0.778 | 1.206 | 0.753 | -1.238 | 1.218 | 0.976 | -0.0547 | -0.0332 | 0.1099 | 0.0246 |
| C7 | -2.598 | 0.196 | 3.324 | -2.728 | 0.380 | 3.054 | -0.1011 | 0.0576 | -0.1200 | 0.0281 |
| C8 | -0.746 | -1.243 | 4.509 | -1.007 | -1.211 | 4.679 | -0.1238 | -0.0689 | 0.0688 | 0.0209 |
| C9 | -0.322 | -3.700 | 3.349 | -0.207 | -3.582 | 3.261 | 0.1943 | 0.0436 | 0.0179 | 0.0130 |
| C10 | 2.568 | -4.327 | 3.355 | 2.556 | -4.224 | 3.276 | -0.0518 | -0.0437 | -0.1036 | 0.0022 |
| O11 | -1.330 | -4.915 | 1.902 | -1.762 | -4.862 | 2.176 | -0.1307 | -0.0657 | -0.0788 | 0.0157 |
| H12 | 2.854 | 2.484 | -6.927 | 2.846 | 2.510 | -7.638 | 0.1597 | -0.0580 | -0.0552 | 0.0182 |
| H13 | 0.135 | 4.203 | -7.924 | -0.103 | 4.388 | -7.626 | -0.0467 | 0.0529 | -0.0515 | 0.0028 |
| H14 | 1.477 | -1.269 | -2.276 | 1.384 | -1.278 | -2.480 | -0.0327 | -0.0338 | 0.0152 | 0.0001 |
| H15 | 3.091 | 1.476 | -1.576 | 3.090 | 1.277 | -1.253 | 0.0131 | 0.0053 | 0.0428 | 0.0064 |
| H16 | 4.098 | -0.209 | -4.053 | 3.957 | -0.019 | -4.217 | -0.0489 | 0.0133 | 0.0097 | 0.0039 |
| H17 | -3.030 | 4.334 | -4.043 | -2.935 | 4.287 | -4.212 | 0.0273 | -0.0079 | 0.0004 | 0.0014 |
| H18 | -4.886 | 3.167 | 0.357 | -4.340 | 3.329 | -0.119 | 0.0780 | -0.0280 | -0.0214 | 0.0241 |
| H19 | -3.782 | 1.968 | 3.820 | -3.454 | 2.007 | 4.096 | 0.0483 | -0.0153 | 0.0175 | 0.0100 |
| H20 | -4.549 | -0.549 | 2.271 | -4.304 | -0.761 | 2.371 | 0.0620 | -0.0127 | 0.0209 | 0.0100 |
| H21 | -1.910 | -1.996 | 6.223 | -2.018 | -1.807 | 6.377 | 0.0174 | 0.0119 | -0.0083 | -0.0005 |
| H22 | 0.330 | 0.084 | 5.256 | 0.632 | -0.110 | 5.262 | 0.0850 | 0.0364 | 0.0302 | 0.0094 |
| H23 | 3.261 | -3.931 | 4.963 | 3.261 | -4.287 | 5.212 | 0.0577 | -0.0066 | 0.1347 | 0.0179 |
| H24 | 3.021 | -6.111 | 2.150 | 2.878 | -6.020 | 2.340 | -0.0081 | 0.0282 | 0.0381 | 0.0055 |
| H25 | 3.581 | -2.842 | 2.498 | 3.587 | -2.726 | 2.304 | 0.0001 | 0.0272 | -0.0341 | 0.0049 |

Sum of the work: 0.3107 hartree. Energy above the relaxed shape: 0.3665 hartree

## CO/N=C\C=C\CO

| atom | x (bohr) | y (bohr) | z (bohr) | x0 (bohr) | y0 (bohr) | z0 (bohr) | Fx (hartree/bohr) | Fy (hartree/bohr) | Fz (hartree/bohr) | work (hartree) |
| --- | --- | --- | --- | --- | --- | --- | --- | --- | --- | --- |
| C1 | -4.224 | -4.742 | -2.503 | -4.224 | -4.742 | -2.503 | 0.0090 | -0.0504 | 0.0455 | 0.0000 |
| O2 | -2.546 | -2.818 | -1.680 | -2.546 | -2.818 | -1.680 | -0.0053 | -0.0098 | -0.0010 | 0.0000 |
| N3 | -3.284 | -2.076 | 0.733 | -3.284 | -2.076 | 0.733 | -0.0005 | 0.0019 | 0.0019 | 0.0000 |
| C4 | -1.851 | -0.328 | 1.617 | -1.851 | -0.328 | 1.617 | -0.0002 | -0.0005 | -0.0011 | 0.0000 |
| C5 | 0.305 | 0.835 | 0.379 | 0.305 | 0.835 | 0.379 | 0.0003 | 0.0005 | 0.0003 | 0.0000 |
| C6 | 1.662 | 2.650 | 1.507 | 1.662 | 2.650 | 1.507 | 0.0001 | -0.0001 | -0.0005 | 0.0000 |
| C7 | 3.902 | 3.890 | 0.319 | 3.902 | 3.890 | 0.319 | 0.0000 | -0.0007 | 0.0001 | 0.0000 |
| O8 | 6.108 | 3.608 | 1.826 | 6.108 | 3.608 | 1.826 | 0.0001 | 0.0000 | 0.0000 | 0.0000 |
| H9 | -4.107 | -6.854 | -0.867 | -4.133 | -6.367 | -1.246 | -0.0048 | 0.0672 | -0.0535 | 0.0266 |
| H10 | -6.154 | -4.034 | -2.581 | -6.154 | -4.034 | -2.581 | -0.0002 | -0.0043 | 0.0053 | 0.0000 |
| H11 | -3.589 | -5.267 | -4.381 | -3.589 | -5.267 | -4.381 | 0.0016 | -0.0043 | 0.0027 | 0.0000 |
| H12 | -2.374 | 0.294 | 3.494 | -2.374 | 0.294 | 3.494 | 0.0001 | 0.0000 | 0.0002 | 0.0000 |
| H13 | 0.781 | 0.195 | -1.502 | 0.781 | 0.195 | -1.502 | 0.0001 | 0.0001 | 0.0001 | 0.0000 |
| H14 | 1.181 | 3.264 | 3.404 | 1.181 | 3.264 | 3.404 | -0.0001 | 0.0000 | 0.0000 | 0.0000 |
| H15 | 4.194 | 3.143 | -1.585 | 4.194 | 3.143 | -1.585 | 0.0000 | 0.0001 | 0.0000 | 0.0000 |
| H16 | 3.608 | 5.920 | 0.169 | 3.608 | 5.920 | 0.169 | -0.0002 | 0.0004 | -0.0001 | 0.0000 |
| H17 | 6.416 | 1.833 | 2.029 | 6.416 | 1.833 | 2.029 | -0.0001 | 0.0000 | 0.0000 | 0.0000 |

Sum of the work: 0.0266 hartree. Energy above the relaxed shape: 0.0361 hartree

## OCC/C=C/C=C/C=C/c1ccco1

| atom | x (bohr) | y (bohr) | z (bohr) | x0 (bohr) | y0 (bohr) | z0 (bohr) | Fx (hartree/bohr) | Fy (hartree/bohr) | Fz (hartree/bohr) | work (hartree) |
| --- | --- | --- | --- | --- | --- | --- | --- | --- | --- | --- |
| O1 | 0.292 | -7.867 | 5.788 | 0.411 | -7.851 | 5.772 | 0.0866 | 0.0154 | -0.0012 | 0.0053 |
| C2 | -2.009 | -8.562 | 5.448 | -2.198 | -8.404 | 5.579 | -0.1433 | 0.0998 | 0.0368 | 0.0238 |
| C3 | -3.342 | -7.696 | 3.106 | -3.254 | -7.729 | 2.982 | 0.0173 | -0.0660 | -0.0660 | 0.0059 |
| C4 | -3.015 | -5.041 | 2.613 | -3.085 | -4.950 | 2.510 | 0.0139 | 0.0299 | -0.0303 | 0.0024 |
| C5 | -1.234 | -4.144 | 0.992 | -1.438 | -3.869 | 0.912 | -0.1234 | 0.1469 | 0.0867 | 0.0293 |
| C6 | -1.418 | -1.060 | 0.416 | -1.229 | -1.172 | 0.517 | 0.0655 | -0.1415 | -0.0140 | 0.0134 |
| C7 | 0.387 | -0.303 | -1.145 | 0.412 | -0.110 | -1.118 | -0.0157 | 0.0815 | 0.0063 | 0.0078 |
| C8 | 0.586 | 2.647 | -1.410 | 0.622 | 2.572 | -1.528 | -0.1435 | -0.1079 | 0.1445 | -0.0071 |
| C9 | 1.846 | 3.350 | -3.142 | 2.253 | 3.608 | -3.186 | 0.2494 | 0.1370 | -0.1983 | 0.0728 |
| C10 | 2.704 | 6.279 | -3.397 | 2.510 | 6.279 | -3.642 | -0.0700 | -0.0238 | -0.0093 | 0.0079 |
| C11 | 1.375 | 8.334 | -2.674 | 1.401 | 8.400 | -2.671 | 0.0764 | 0.0644 | -0.0535 | 0.0030 |
| C12 | 2.527 | 10.660 | -4.076 | 2.506 | 10.498 | -3.950 | 0.0040 | -0.2491 | -0.0089 | 0.0196 |
| C13 | 4.046 | 9.396 | -5.760 | 4.201 | 9.512 | -5.601 | -0.0062 | 0.1363 | 0.0199 | 0.0090 |
| O14 | 4.100 | 7.094 | -5.360 | 4.234 | 6.953 | -5.442 | 0.0497 | -0.1410 | -0.0241 | 0.0143 |
| H15 | 0.446 | -6.181 | 5.074 | 0.644 | -6.132 | 5.234 | 0.0047 | -0.0074 | 0.0038 | 0.0006 |
| H16 | -3.487 | -7.337 | 6.982 | -3.268 | -7.417 | 7.049 | 0.0331 | -0.0251 | -0.0217 | 0.0039 |
| H17 | -2.710 | -10.243 | 5.907 | -2.376 | -10.426 | 5.914 | 0.0030 | -0.0847 | 0.0181 | 0.0083 |
| H18 | -2.222 | -8.633 | 1.439 | -2.193 | -8.756 | 1.546 | -0.0168 | 0.0090 | 0.0227 | 0.0004 |
| H19 | -5.292 | -8.584 | 2.813 | -5.221 | -8.352 | 2.891 | 0.0230 | 0.0207 | 0.0153 | 0.0038 |
| H20 | -4.271 | -3.644 | 3.351 | -4.329 | -3.741 | 3.609 | -0.0070 | 0.0042 | 0.0144 | 0.0019 |
| H21 | -0.357 | -5.211 | -0.143 | -0.189 | -5.068 | -0.190 | 0.0783 | -0.0785 | -0.0835 | 0.0029 |
| H22 | -2.530 | -0.035 | 1.597 | -2.476 | 0.038 | 1.611 | -0.0302 | 0.0323 | 0.0271 | 0.0006 |
| H23 | 1.660 | -1.431 | -2.334 | 1.655 | -1.324 | -2.208 | -0.0085 | 0.0043 | 0.0113 | 0.0010 |
| H24 | -0.689 | 4.092 | -0.423 | -0.615 | 3.785 | -0.432 | 0.0190 | -0.0328 | -0.0047 | 0.0058 |
| H25 | 3.644 | 2.345 | -4.299 | 3.486 | 2.400 | -4.288 | -0.0629 | 0.0089 | 0.0301 | 0.0054 |
| H26 | 0.058 | 8.485 | -1.378 | -0.024 | 8.450 | -1.223 | -0.0625 | 0.0040 | 0.0639 | 0.0074 |
| H27 | 2.241 | 12.348 | -3.828 | 2.096 | 12.469 | -3.681 | -0.0332 | 0.1780 | 0.0240 | 0.0149 |
| H28 | 5.438 | 10.374 | -6.898 | 5.471 | 10.335 | -6.954 | -0.0008 | -0.0147 | -0.0090 | 0.0005 |

Sum of the work: 0.2649 hartree. Energy above the relaxed shape: 0.2711 hartree